Conformers (calculated, gas phase, atoms numbered as in the SMILES, hydrogens last, ±0.1 kcal/mol)

C=Cc1nscc1C:

| conformer | shape | relative energy (kcal/mol) |
| --- | --- | --- |
| 1 | C1-C2-C3-N4 0° | 0.00 |
| 2 | C1-C2-C3-N4 179° | 0.52 |

15
C=Cc1nscc1C conformer 1, 0.00 kcal/mol
C -0.876 0.134 2.612
C -0.383 -0.292 1.446
C -0.226 0.557 0.263
N -0.570 1.837 0.302
S -0.284 2.527 -1.153
C 0.315 1.118 -1.887
C 0.294 0.088 -0.984
C 0.741 -1.316 -1.251
H -1.191 1.161 2.734
H -0.969 -0.537 3.452
H -0.072 -1.324 1.337
H 0.649 1.093 -2.912
H 1.108 -1.416 -2.269
H 1.542 -1.609 -0.573
H -0.079 -2.021 -1.117

15
C=Cc1nscc1C conformer 2, 0.52 kcal/mol
C 1.716 0.431 -1.438
C 0.405 0.355 -1.692
C -0.681 0.089 -0.749
N -1.906 0.091 -1.264
S -3.007 -0.223 -0.095
C -1.866 -0.375 1.152
C -0.604 -0.178 0.659
C 0.632 -0.244 1.499
H 2.405 0.637 -2.243
H 2.137 0.300 -0.455
H 0.055 0.501 -2.706
H -2.141 -0.597 2.170
H 1.172 0.702 1.486
H 1.311 -1.019 1.145
H 0.372 -0.469 2.531

C#C[C@H](Cl)CCC(F)F:

| conformer | shape | relative energy (kcal/mol) |
| --- | --- | --- |
| 1 | C2-C3-C5-C6 59°; C3-C5-C6-C7 -176°; C5-C6-C7-F8 -58° | 0.00 |
| 2 | C2-C3-C5-C6 -175°; C3-C5-C6-C7 178°; C5-C6-C7-F8 -62° | 0.43 |
| 3 | C2-C3-C5-C6 -57°; C3-C5-C6-C7 -72°; C5-C6-C7-F8 63° | 0.73 |
| 4 | C2-C3-C5-C6 -62°; C3-C5-C6-C7 -179°; C5-C6-C7-F8 -64° | 0.75 |
| 5 | C2-C3-C5-C6 177°; C3-C5-C6-C7 53°; C5-C6-C7-F8 171° | 0.77 |

16
C#C[C@H](Cl)CCC(F)F conformer 1, 0.00 kcal/mol
C -2.766 1.267 0.325
C -1.966 0.796 -0.442
C -0.959 0.252 -1.342
Cl -1.459 -1.394 -1.884
C 0.431 0.205 -0.719
C 0.494 -0.635 0.547
C 1.851 -0.590 1.189
F 2.808 -1.013 0.317
F 2.175 0.689 1.531
H -3.480 1.682 0.993
H -0.930 0.844 -2.253
H 0.717 1.234 -0.493
H 1.126 -0.181 -1.462
H -0.232 -0.279 1.279
H 0.261 -1.677 0.327
H 1.929 -1.200 2.087

16
C#C[C@H](Cl)CCC(F)F conformer 2, 0.43 kcal/mol
C 3.033 -1.723 -0.974
C 2.189 -0.865 -0.947
C 1.136 0.137 -0.896
Cl 1.863 1.754 -0.577
C 0.089 -0.193 0.160
C -1.084 0.773 0.145
C -2.124 0.395 1.161
F -2.635 -0.836 0.878
F -3.159 1.273 1.115
H 3.784 -2.473 -1.003
H 0.667 0.229 -1.875
H 0.576 -0.202 1.136
H -0.261 -1.207 -0.041
H -0.752 1.787 0.365
H -1.569 0.781 -0.833
H -1.753 0.368 2.186

16
C#C[C@H](Cl)CCC(F)F conformer 3, 0.73 kcal/mol
C -0.834 1.615 -2.284
C -0.884 1.357 -1.108
C -0.905 1.017 0.307
Cl -1.405 2.458 1.262
C 0.455 0.546 0.820
C 1.025 -0.653 0.068
C 0.327 -1.957 0.343
F -0.972 -1.915 -0.073
F 0.298 -2.210 1.680
H -0.810 1.852 -3.318
H -1.672 0.271 0.493
H 0.358 0.317 1.880
H 1.149 1.380 0.726
H 1.004 -0.481 -1.008
H 2.068 -0.789 0.357
H 0.798 -2.809 -0.145

16
C#C[C@H](Cl)CCC(F)F conformer 4, 0.75 kcal/mol
C -1.822 -2.319 0.786
C -1.639 -1.129 0.825
C -1.376 0.302 0.854
Cl -2.913 1.203 0.614
C -0.371 0.738 -0.205
C 0.988 0.089 0.015
C 1.985 0.534 -1.017
F 1.596 0.123 -2.254
F 3.194 -0.035 -0.770
H -1.995 -3.366 0.755
H -1.030 0.590 1.845
H -0.762 0.475 -1.187
H -0.287 1.825 -0.159
H 1.388 0.353 0.996
H 0.916 -0.997 -0.039
H 2.128 1.614 -1.060

CC(C)/C=C/N(C)C[N+](=O)[O-]:

| conformer | shape | relative energy (kcal/mol) |
| --- | --- | --- |
| 1 | C1-C2-C4-C5 117°; C4-C5-N6-C7 -6°; C5-N6-C8-N9 77°; N6-C8-N9-O10 1° | 0.00 |
| 2 | C1-C2-C4-C5 -125°; C4-C5-N6-C7 -7°; C5-N6-C8-N9 78°; N6-C8-N9-O10 2° | 0.38 |
| 3 | C1-C2-C4-C5 -121°; C4-C5-N6-C7 -6°; C5-N6-C8-N9 74°; N6-C8-N9-O10 88° | 0.90 |
| 4 | C1-C2-C4-C5 126°; C4-C5-N6-C7 6°; C5-N6-C8-N9 -71°; N6-C8-N9-O10 -78° | 1.24 |
| 5 | C1-C2-C4-C5 -120°; C4-C5-N6-C7 6°; C5-N6-C8-N9 -71°; N6-C8-N9-O10 -77° | 1.30 |

CC(C)/C=C\N(C)C[N+](=O)[O-]:

| conformer | shape | relative energy (kcal/mol) |
| --- | --- | --- |
| 1 | C1-C2-C4-C5 -110°; C4-C5-N6-C7 12°; C5-N6-C8-N9 81°; N6-C8-N9-O10 -176° | 0.00 |
| 2 | C1-C2-C4-C5 -132°; C4-C5-N6-C7 -8°; C5-N6-C8-N9 -81°; N6-C8-N9-O10 -4° | 0.01 |
| 3 | C1-C2-C4-C5 -109°; C4-C5-N6-C7 -160°; C5-N6-C8-N9 -101°; N6-C8-N9-O10 -6° | 1.50 |